# Reaction enthalpies from bond strengths, calculated (isolated molecules, 298.15 K, bond dissociation enthalpies in kJ/mol, machine-learned potential, ±2 kJ/mol)

O=CCOC(=O)CBr + hydrogen sulfide (S) -> SCBr + O=CCOC=O: ΔH 37.7 kJ/mol
  broken: C-C in O=CCOC(=O)CBr 380.1, S-H in hydrogen sulfide (S) 380.5
  formed: C-S in SCBr 302.5, C-H in O=CCOC=O 420.4

Nc1ncc(Cl)cn1 + chloromethane (CCl) -> Cc1nc(N)ncc1Cl + hydrogen chloride (Cl): ΔH -57.4 kJ/mol
  broken: C-H in Nc1ncc(Cl)cn1 450.8, C-Cl in chloromethane (CCl) 349.7
  formed: C-C in Cc1nc(N)ncc1Cl 426.8, H-Cl in hydrogen chloride (Cl) 431.1